Calculated reaction enthalpies from bond strengths (isolated molecules, 298.15 K, bond dissociation enthalpies in kcal/mol, ±0.6 kcal/mol)

CN(CC1CC1)C(=O)CC(N)=O + water, O -> methanol, CO + NC(=O)CC(=O)NCC1CC1: ΔH 7.9 kcal/mol
  broken: C-N in CN(CC1CC1)C(=O)CC(N)=O 89.7, O-H in water, O 118.6
  formed: C-O in methanol, CO 91.8, N-H in NC(=O)CC(=O)NCC1CC1 108.6